# Geometry and vibrations of c1cc2c(nn1)CCCCCC2, C10H14N2, computed (isolated molecules, Å, at the energy minimum)

Harmonic vibrations (cm^-1): 94, 104, 153, 218, 243, 278, 327, 364, 415, 426, 451, 506, 522, 617, 626, 732, 754, 778, 808, 850, 859, 875, 905, 915, 971, 988, 1016, 1032, 1061, 1076, 1096, 1116, 1132, 1158, 1192, 1197, 1218, 1236, 1272, 1288, 1294, 1316, 1357, 1368, 1375, 1382, 1397, 1399, 1412, 1471, 1484, 1491, 1494, 1496, 1506, 1514, 1600, 1628, 3017, 3027, 3029, 3034, 3044, 3056, 3065, 3073, 3077, 3083, 3106, 3110, 3176, 3196
Zero-point energy: 598 kJ/mol
Entropy at 298.15 K (vibrations below 60 cm^-1 counted as 60): 403.4 J/(mol K)
Rotational constants (GHz): 1.547, 0.839, 0.637

26
C10H14N2
H 1.37 1.75 1.95
N -2.68 0.51 -2.00
C -2.49 -0.39 0.21
H -0.53 0.35 2.57
H 0.24 1.60 0.63
N -1.40 0.25 -2.21
C -1.15 -0.65 0.00
C -3.22 0.20 -0.82
H 2.70 0.40 -1.76
H 2.96 1.26 0.41
C -0.29 -1.20 1.10
H 2.48 -0.40 0.61
C 0.79 -0.54 -1.66
H 1.13 -1.51 -1.30
C 0.28 -0.08 1.98
C 2.11 0.58 0.29
C 1.77 0.55 -1.20
C -0.64 -0.31 -1.26
H -4.27 0.43 -0.72
H -2.97 -0.63 1.15
H 0.99 -0.52 2.69
H -0.87 -1.88 1.72
H 0.80 -0.57 -2.75
H 0.53 -1.77 0.67
H 1.38 1.52 -1.50
C 0.98 1.04 1.22